Reaction energies, calculated (isolated molecules, 298.15 K, ±0.4 to 1.2 kcal/mol):

| reaction | type | heat of reaction (kcal/mol) |
| --- | --- | --- |
| Fc1ccc2c(C(Br)CBr)c[nH]c2c1 → C=Cc1c[nH]c2cc(F)ccc12 + bromine (BrBr) | reverse of the addition of bromine to the C=C bond | 27.2 |
| C=Cc1c[nH]c2cc(F)c(Cl)cc12 + hydrogen chloride (Cl) → C=Cc1c[nH]c2cc(F)ccc12 + chlorine (ClCl) | reverse of the chlorination of the aromatic ring | 26.5 |
| ethylene (C=C) + Cc1c[nH]c2cc(F)ccc12 → C=Cc1c[nH]c2cc(F)ccc12 + methane (C) | reverse of the exchange of groups with methane | -7.1 |
| Fc1ccc2c(C3CC=CCC3)c[nH]c2c1 → C=Cc1c[nH]c2cc(F)ccc12 + 1,3-butadiene (C=CC=C) | reverse of the Diels-Alder reaction with 1,3-butadiene | 37.3 |
| CCc1cc(C(=O)OC)no1 + water (O) → CCc1cc(C(=O)O)no1 + methanol (CO) | reverse of the esterification with methanol | 4.7 |
| CCc1ccno1 + carbon dioxide (O=C=O) → CCc1cc(C(=O)O)no1 | reverse of the loss of carbon dioxide | 7.4 |
| CCc1onc(C(=O)O)c1Cl + hydrogen chloride (Cl) → CCc1cc(C(=O)O)no1 + chlorine (ClCl) | reverse of the chlorination of the aromatic ring | 22.8 |
| O=C(O)c1cc(CCCl)on1 + hydrogen chloride (Cl) → CCc1cc(C(=O)O)no1 + chlorine (ClCl) | reverse of the chlorination of a saturated carbon | 27.1 |
| N=C(N)CC1CC=CCC1 → C=CCC(=N)N + 1,3-butadiene (C=CC=C) | reverse of the Diels-Alder reaction with 1,3-butadiene | 39.6 |
| C=CCC(N)N → C=CCC(=N)N + hydrogen ([H][H]) | reverse of the hydrogenation of the C=N bond | 12.4 |
| propene (C=CC) + CC(=N)N → C=CCC(=N)N + methane (C) | reverse of the exchange of groups with methane | -2.3 |
| N=C(N)CCCCl → C=CCC(=N)N + hydrogen chloride (Cl) | reverse of the addition of hydrogen chloride to the C=C bond | 15.2 |
| CS(=O)(=O)c1nc(Cl)nnc1S(=O)(=O)c1nccn1B(O)O + hydrogen chloride (Cl) → CS(=O)(=O)c1ncnnc1S(=O)(=O)c1nccn1B(O)O + chlorine (ClCl) | reverse of the chlorination of the aromatic ring | 23.2 |
| CS(=O)(=O)c1ncnnc1S(=O)(=O)c1ncc([N+](=O)[O-])n1B(O)O + water (O) → CS(=O)(=O)c1ncnnc1S(=O)(=O)c1nccn1B(O)O + nitric acid (O[N+](=O)[O-]) | reverse of the nitration of the aromatic ring with nitric acid | 18.3 |
| CS(=O)(=O)c1ncnnc1S(=O)(=O)c1nc(Cl)cn1B(O)O + hydrogen chloride (Cl) → CS(=O)(=O)c1ncnnc1S(=O)(=O)c1nccn1B(O)O + chlorine (ClCl) | reverse of the chlorination of the aromatic ring | 29.6 |
| CS(=O)(=O)c1nc([N+](=O)[O-])nnc1S(=O)(=O)c1nccn1B(O)O + water (O) → CS(=O)(=O)c1ncnnc1S(=O)(=O)c1nccn1B(O)O + nitric acid (O[N+](=O)[O-]) | reverse of the nitration of the aromatic ring with nitric acid | 22.1 |
| hydrogen cyanide (C#N) + Cc1cccc(OCCl)c1 → N#Cc1cccc(OCCl)c1 + methane (C) | reverse of the exchange of groups with methane | -8.2 |
| N#Cc1cccc(OCCl)c1Cl + hydrogen chloride (Cl) → N#Cc1cccc(OCCl)c1 + chlorine (ClCl) | reverse of the chlorination of the aromatic ring | 24.8 |
| N#Cc1cc(Cl)cc(OCCl)c1 + hydrogen chloride (Cl) → N#Cc1cccc(OCCl)c1 + chlorine (ClCl) | reverse of the chlorination of the aromatic ring | 27.8 |
| N#Cc1cccc(OCO)c1 + hydrogen chloride (Cl) → N#Cc1cccc(OCCl)c1 + water (O) | reverse of the exchange of chlorine for hydroxyl | 0.5 |
| propene (C=CC) + C=NC#CC → C=CC=NC#CC + methane (C) | reverse of the exchange of groups with methane | -11.9 |
| CC#CN=CC(C)Br → C=CC=NC#CC + hydrogen bromide (Br) | reverse of the addition of hydrogen bromide to the C=C bond | 14.4 |
| CC#CN=CCCO → C=CC=NC#CC + water (O) | reverse of the addition of water to the C=C bond | 7.3 |
| ethylene (C=C) + CC#CN=CC → C=CC=NC#CC + methane (C) | reverse of the exchange of groups with methane | -8.0 |